# Calculated bonds broken and formed (isolated molecules, 298.15 K, bond dissociation enthalpies in kJ/mol, machine-learned potential, ±2 kJ/mol)

C=COC(C=O)C=CCF + hydrogen peroxide, OO -> O=CC(O)C=CCF + C=COO
Broken: C-O in C=COC(C=O)C=CCF 188.3, O-O in hydrogen peroxide, OO 209.5
Formed: C-O in O=CC(O)C=CCF 322.8, O-O in C=COO 91.3
ΔH = 397.8 - 414.1 = -16.3 kJ/mol

NC(=O)N1CCC(C2CC2)CC1 + ammonia, N -> NN1CCC(C2CC2)CC1 + formamide, NC=O
Broken: N-C in NC(=O)N1CCC(C2CC2)CC1 372.9, N-H in ammonia, N 448.6
Formed: N-N in NN1CCC(C2CC2)CC1 269.1, C-H in formamide, NC=O 392.6
ΔH = 821.5 - 661.7 = 159.8 kJ/mol